**Computed isomers (gas phase, 298.15 K)**

C12H15NO4S (±3 kJ/mol):

{"isomer": "NS(=O)(=O)[C@H]1CCC[C@H]1OC(=O)c1ccccc1", "enthalpy_above_the_lowest_of_these_kj_per_mol": 0}
{"isomer": "CS(=O)(=O)c1ccccc1NC(=O)[C@H]1CCOC1", "enthalpy_above_the_lowest_of_these_kj_per_mol": 64}
{"isomer": "CS(=O)(=O)[C@H]1COC[C@@H]1CC(=O)c1ccccn1", "enthalpy_above_the_lowest_of_these_kj_per_mol": 118}
{"isomer": "CS(=O)(=O)[C@H]1CNCO[C@@H]1C(=O)c1ccccc1", "enthalpy_above_the_lowest_of_these_kj_per_mol": 125}
{"isomer": "CO[C@H]1CSCO[C@@H](OC(=O)c2ccccn2)C1", "enthalpy_above_the_lowest_of_these_kj_per_mol": 133}
{"isomer": "O=C(Oc1ccno1)[C@H]1CS[C@H]2COCC[C@@H]2C1", "enthalpy_above_the_lowest_of_these_kj_per_mol": 197}

C7H6FNO (±1.9 kJ/mol):

{"isomer": "CC(=O)c1ccnc(F)c1", "enthalpy_above_the_lowest_of_these_kj_per_mol": 0}
{"isomer": "CC(=O)c1cc(F)ccn1", "enthalpy_above_the_lowest_of_these_kj_per_mol": 8}
{"isomer": "CC(=O)c1ccc(F)cn1", "enthalpy_above_the_lowest_of_these_kj_per_mol": 15}

C14H18N2O (±1.1 kJ/mol):

{"isomer": "NC(=O)[C@H]1CCC[C@@H](/C=N/c2ccccc2)C1", "enthalpy_above_the_lowest_of_these_kj_per_mol": 0}
{"isomer": "NC(=O)[C@H]1CCC[C@H](/C=N/c2ccccc2)C1", "enthalpy_above_the_lowest_of_these_kj_per_mol": 2}
{"isomer": "NC(=O)[C@H]1CCC[C@@H](/C=N\\c2ccccc2)C1", "enthalpy_above_the_lowest_of_these_kj_per_mol": 9}
{"isomer": "NC(=O)[C@H]1CCC[C@H](/C=N\\c2ccccc2)C1", "enthalpy_above_the_lowest_of_these_kj_per_mol": 19}